**Computed tautomeric equilibria (isolated molecules, 298.15 K, ±0.4 to 0.9 kcal/mol)**

{"tautomer_a": "C=CCOC(=O)NCc1ccccc1", "tautomer_b": "C=CCOC(O)=NCc1ccccc1", "delta_h_a_to_b_kcal_per_mol": 19.7, "delta_g_a_to_b_kcal_per_mol": 19.5}
{"tautomer_a": "CSC=CCOC(C)=O", "tautomer_b": "C=C(O)OCC=CSC", "delta_h_a_to_b_kcal_per_mol": 25.8, "delta_g_a_to_b_kcal_per_mol": 26.4}
{"tautomer_a": "O=Cc1ccc(C=O)[nH]1", "tautomer_b": "O=CC1=NC(C=O)C=C1", "delta_h_a_to_b_kcal_per_mol": 26.8, "delta_g_a_to_b_kcal_per_mol": 25.7}
{"tautomer_a": "O=Cc1ccc(C=O)[nH]1", "tautomer_b": "O=CC1=NC(=CO)C=C1", "delta_h_a_to_b_kcal_per_mol": 17.6, "delta_g_a_to_b_kcal_per_mol": 17.3}
{"tautomer_a": "OCCc1nccnc1C(S)=CC1CCCCC1(Cl)B(O)O", "tautomer_b": "OCCc1nccnc1C(=S)CC1CCCCC1(Cl)B(O)O", "delta_h_a_to_b_kcal_per_mol": 8.2, "delta_g_a_to_b_kcal_per_mol": 8.0}
{"tautomer_a": "OCCc1nccnc1C(S)=CC1CCCCC1(Cl)B(O)O", "tautomer_b": "OCC=C1N=CC=NC1C(=S)CC1CCCCC1(Cl)B(O)O", "delta_h_a_to_b_kcal_per_mol": 39.4, "delta_g_a_to_b_kcal_per_mol": 38.0}
{"tautomer_a": "OCCc1nccnc1C(S)=CC1CCCCC1(Cl)B(O)O", "tautomer_b": "OCC=C1NC=CN=C1C(=S)CC1CCCCC1(Cl)B(O)O", "delta_h_a_to_b_kcal_per_mol": 26.3, "delta_g_a_to_b_kcal_per_mol": 25.8}
{"tautomer_a": "OCCc1nccnc1C(S)=CC1CCCCC1(Cl)B(O)O", "tautomer_b": "OCC=c1nccnc1=C(S)CC1CCCCC1(Cl)B(O)O", "delta_h_a_to_b_kcal_per_mol": 27.8, "delta_g_a_to_b_kcal_per_mol": 27.4}
{"tautomer_a": "CC(=O)Oc1cnccc1O", "tautomer_b": "C=C(O)Oc1c[nH]ccc1=O", "delta_h_a_to_b_kcal_per_mol": 25.9, "delta_g_a_to_b_kcal_per_mol": 26.7}
{"tautomer_a": "CC(=O)Oc1cnccc1O", "tautomer_b": "CC(=O)OC1C=NC=CC1=O", "delta_h_a_to_b_kcal_per_mol": 21.7, "delta_g_a_to_b_kcal_per_mol": 21.2}
{"tautomer_a": "CC(=O)Oc1cnccc1O", "tautomer_b": "CC(=O)Oc1c[nH]ccc1=O", "delta_h_a_to_b_kcal_per_mol": 4.2, "delta_g_a_to_b_kcal_per_mol": 3.9}
{"tautomer_a": "CC(=O)Oc1cnccc1O", "tautomer_b": "C=C(O)OC1C=NC=CC1=O", "delta_h_a_to_b_kcal_per_mol": 47.3, "delta_g_a_to_b_kcal_per_mol": 47.7}
{"tautomer_a": "COC(=O)CNC(=O)NCC(=O)O", "tautomer_b": "COC(O)=CNC(=O)NCC(=O)O", "delta_h_a_to_b_kcal_per_mol": 22.5, "delta_g_a_to_b_kcal_per_mol": 22.5}
{"tautomer_a": "COC(=O)CNC(=O)NCC(=O)O", "tautomer_b": "COC(O)=CN=C(O)NCC(=O)O", "delta_h_a_to_b_kcal_per_mol": 38.2, "delta_g_a_to_b_kcal_per_mol": 37.6}
{"tautomer_a": "COC(=O)CNC(=O)NCC(=O)O", "tautomer_b": "COC(=O)CNC(O)=NC=C(O)O", "delta_h_a_to_b_kcal_per_mol": 36.6, "delta_g_a_to_b_kcal_per_mol": 37.2}
{"tautomer_a": "COC(=O)CNC(=O)NCC(=O)O", "tautomer_b": "COC(=O)CNC(=O)NC=C(O)O", "delta_h_a_to_b_kcal_per_mol": 19.9, "delta_g_a_to_b_kcal_per_mol": 19.7}
{"tautomer_a": "CC(=O)c1cc(F)[nH]n1", "tautomer_b": "C=C(O)c1cc(F)[nH]n1", "delta_h_a_to_b_kcal_per_mol": 10.2, "delta_g_a_to_b_kcal_per_mol": 11.1}
{"tautomer_a": "CC(=O)c1cc(F)[nH]n1", "tautomer_b": "CC(=O)C1C=C(F)N=N1", "delta_h_a_to_b_kcal_per_mol": 27.8, "delta_g_a_to_b_kcal_per_mol": 27.8}
{"tautomer_a": "CC(=O)c1cc(F)[nH]n1", "tautomer_b": "C=C(O)C1C=C(F)N=N1", "delta_h_a_to_b_kcal_per_mol": 39.4, "delta_g_a_to_b_kcal_per_mol": 40.0}
{"tautomer_a": "CC(=O)c1cc(F)[nH]n1", "tautomer_b": "CC(O)=C1C=C(F)N=N1", "delta_h_a_to_b_kcal_per_mol": 18.6, "delta_g_a_to_b_kcal_per_mol": 19.2}